**Reaction enthalpies from bond strengths, computed (isolated molecules, 298.15 K, bond dissociation enthalpies in kJ/mol, ±1.9 kJ/mol)**

Oc1c[nH]c(O)n1 + F (hydrogen fluoride) -> Oc1c[nH]c(F)n1 + O (water); broken C-O in Oc1c[nH]c(O)n1 499.4, F-H in F (hydrogen fluoride) 570.3; formed C-F in Oc1c[nH]c(F)n1 542.2, O-H in O (water) 496.4; ΔH 1069.7 - 1038.6 = 31.1 kJ/mol